Molecules relaxed and distorted, calculated positions (Å). Atoms in the order of the SMILES, hydrogens last

CC(C)[C@@H]1CC(=O)N([N+](=O)[O-])C1

38.9 kcal/mol higher:
C1: at (-0.581, 1.313, 2.004)
C2: at (-0.721, 1.142, 0.482)
C3: at (-0.550, 2.571, -0.095)
C4: at (0.376, 0.186, -0.119)
C5: at (0.122, -0.001, -1.592)
C6: at (0.673, -1.410, -1.744)
O7: at (0.941, -1.940, -2.856)
N8: at (0.795, -1.964, -0.555)
N9: at (0.891, -3.285, -0.364)
O10: at (1.473, -3.939, -1.201)
O11: at (0.497, -3.817, 0.691)
C12: at (0.126, -1.122, 0.505)
H13: at (-0.825, 0.457, 2.482)
H14: at (0.378, 1.631, 2.287)
H15: at (-1.338, 1.957, 2.422)
H16: at (-1.692, 0.809, 0.268)
H17: at (0.489, 2.970, 0.061)
H18: at (-1.298, 3.307, 0.278)
H19: at (-0.709, 2.582, -1.158)
H20: at (1.253, 0.607, 0.172)
H21: at (-0.836, 0.073, -1.922)
H22: at (0.747, 0.711, -2.221)
H23: at (-0.834, -1.478, 0.590)
H24: at (0.702, -1.245, 1.390)

Relaxed:
C1: at (-0.605, 1.295, 2.026)
C2: at (-0.725, 1.210, 0.509)
C3: at (-0.571, 2.591, -0.116)
C4: at (0.296, 0.238, -0.070)
C5: at (0.182, 0.014, -1.577)
C6: at (0.699, -1.387, -1.830)
O7: at (0.946, -1.902, -2.880)
N8: at (0.797, -1.977, -0.547)
N9: at (0.909, -3.355, -0.354)
O10: at (1.463, -3.994, -1.216)
O11: at (0.444, -3.770, 0.696)
C12: at (0.180, -1.178, 0.505)
H13: at (-0.774, 0.330, 2.505)
H14: at (0.387, 1.646, 2.311)
H15: at (-1.334, 1.996, 2.431)
H16: at (-1.720, 0.825, 0.260)
H17: at (0.418, 2.999, 0.100)
H18: at (-1.312, 3.281, 0.287)
H19: at (-0.696, 2.563, -1.198)
H20: at (1.301, 0.610, 0.154)
H21: at (-0.863, 0.028, -1.898)
H22: at (0.729, 0.725, -2.191)
H23: at (-0.862, -1.472, 0.651)
H24: at (0.713, -1.315, 1.440)

CC/C=C/C(=O)OCc1ccc([N+](=O)[O-])cc1

110.9 kcal/mol higher:
C1: at (-1.368, 3.731, 3.093)
C2: at (-2.251, 2.606, 3.046)
C3: at (-1.877, 1.269, 2.535)
C4: at (-0.614, 1.129, 2.077)
C5: at (-0.217, -0.213, 1.576)
O6: at (-0.925, -1.160, 1.433)
O7: at (1.003, -0.257, 1.299)
C8: at (1.477, -1.492, 0.577)
C9: at (1.302, -1.675, -0.831)
C10: at (2.153, -1.081, -1.646)
C11: at (2.129, -0.913, -3.049)
C12: at (0.813, -1.605, -3.512)
N13: at (0.569, -1.613, -5.085)
O14: at (-0.466, -2.251, -5.433)
O15: at (1.487, -1.286, -5.687)
C16: at (-0.062, -2.174, -2.751)
C17: at (0.223, -2.233, -1.352)
H18: at (-0.439, 3.541, 3.777)
H19: at (-1.921, 4.683, 3.479)
H20: at (-0.923, 3.955, 2.108)
H21: at (-3.095, 2.937, 2.420)
H22: at (-2.868, 2.542, 4.123)
H23: at (-2.501, 0.452, 2.491)
H24: at (0.248, 1.956, 2.224)
H25: at (1.190, -2.451, 1.173)
H26: at (2.687, -1.488, 0.790)
H27: at (3.159, -0.517, -1.316)
H28: at (2.760, -0.668, -3.715)
H29: at (-0.879, -2.809, -3.083)
H30: at (-0.618, -2.543, -0.603)

Relaxed:
C1: at (-1.324, 3.740, 3.103)
C2: at (-2.350, 2.623, 3.021)
C3: at (-1.840, 1.329, 2.476)
C4: at (-0.589, 1.090, 2.076)
C5: at (-0.224, -0.239, 1.553)
O6: at (-0.964, -1.185, 1.433)
O7: at (1.084, -0.272, 1.217)
C8: at (1.549, -1.519, 0.671)
C9: at (1.304, -1.587, -0.810)
C10: at (2.219, -1.011, -1.689)
C11: at (2.007, -1.048, -3.060)
C12: at (0.862, -1.673, -3.528)
N13: at (0.627, -1.721, -4.979)
O14: at (-0.389, -2.275, -5.370)
O15: at (1.464, -1.203, -5.705)
C16: at (-0.068, -2.256, -2.683)
C17: at (0.161, -2.208, -1.314)
H18: at (-0.490, 3.463, 3.746)
H19: at (-1.775, 4.643, 3.511)
H20: at (-0.924, 3.980, 2.118)
H21: at (-3.197, 2.935, 2.404)
H22: at (-2.773, 2.428, 4.010)
H23: at (-2.549, 0.511, 2.399)
H24: at (0.193, 1.834, 2.109)
H25: at (1.061, -2.341, 1.187)
H26: at (2.615, -1.529, 0.883)
H27: at (3.107, -0.531, -1.300)
H28: at (2.703, -0.611, -3.758)
H29: at (-0.943, -2.731, -3.097)
H30: at (-0.555, -2.638, -0.628)